Relaxed molecules: computed positions (Å); atoms in the order of the SMILES, hydrogens last

# CC(=O)C[C@@H]1O[C@H]1c1ccc(F)cc1

Bonds of each atom but hydrogen, with their lengths:
C1: C2 1.501, H15 1.090, H16 1.085, H17 1.091
C2: C1 1.501, O3 1.212, C4 1.518
O3: C2 1.212
C4: C2 1.518, C5 1.509, H18 1.090, H19 1.090
C5: C4 1.509, O6 1.431, C7 1.466, H20 1.086
O6: C5 1.431, C7 1.438
C7: C5 1.466, O6 1.438, C8 1.483, H21 1.082
C8: C7 1.483, C9 1.394, C14 1.395
C9: C8 1.394, C10 1.389, H22 1.082
C10: C9 1.389, C11 1.383, H23 1.080
C11: C10 1.383, F12 1.344, C13 1.382
F12: C11 1.344
C13: C11 1.382, C14 1.389, H24 1.079
C14: C8 1.395, C13 1.389, H25 1.080

atom  x (Å)   y (Å)   z (Å)
C1    1.457   -3.277  1.991
C2    1.155   -1.829  2.246
O3    2.019   -1.012  2.481
C4    -0.301  -1.406  2.164
C5    -0.619  -0.815  0.812
O6    0.065   -1.385  -0.308
C7    0.338   -0.017  0.040
C8    -0.117  1.016   -0.922
C9    0.418   2.301   -0.854
C10   -0.013  3.298   -1.720
C11   -0.978  2.981   -2.658
F12   -1.398  3.937   -3.504
C13   -1.521  1.714   -2.762
C14   -1.084  0.729   -1.885
H15   1.048   -3.558  1.020
H16   2.529   -3.446  2.013
H17   0.967   -3.893  2.746
H18   -0.956  -2.260  2.339
H19   -0.490  -0.656  2.932
H20   -1.671  -0.622  0.626
H21   1.317   0.140   0.474
H22   1.179   2.525   -0.118
H23   0.390   4.299   -1.680
H24   -2.261  1.511   -3.521
H25   -1.476  -0.275  -1.957

# C(=C\C1CC1)/C=N/C1CC1

Bonds of each atom but hydrogen, with their lengths:
C1: C2 1.339, C6 1.452, H11 1.083
C2: C1 1.339, C3 1.477, H12 1.087
C3: C2 1.477, C4 1.500, C5 1.512, H13 1.083
C4: C3 1.500, C5 1.503, H14 1.079, H15 1.078
C5: C3 1.512, C4 1.503, H16 1.079, H17 1.079
C6: C1 1.452, N7 1.277, H18 1.097
N7: C6 1.277, C8 1.420
C8: N7 1.420, C9 1.505, C10 1.504, H19 1.086
C9: C8 1.505, C10 1.499, H20 1.079, H21 1.078
C10: C8 1.504, C9 1.499, H22 1.079, H23 1.078

C1=C2 E: C6 and C3 on opposite sides
C6=N7 E: C1 and C8 on opposite sides

atom  x (Å)   y (Å)   z (Å)
C1    -0.004  0.131   0.702
C2    0.875   0.215   1.708
C3    0.733   1.059   2.912
C4    -0.213  2.222   2.948
C5    1.268   2.473   2.894
C6    0.233   -0.705  -0.461
N7    -0.623  -0.795  -1.404
C8    -0.296  -1.641  -2.497
C9    -1.440  -2.383  -3.133
C10   -0.817  -1.220  -3.844
H11   -0.937  0.680   0.718
H12   1.786   -0.375  1.646
H13   0.876   0.536   3.849
H14   -0.728  2.419   3.875
H15   -0.782  2.437   2.058
H16   1.761   2.837   3.782
H17   1.675   2.827   1.959
H18   1.180   -1.257  -0.491
H19   0.668   -2.140  -2.466
H20   -2.408  -2.230  -2.682
H21   -1.243  -3.376  -3.503
H22   -0.194  -1.418  -4.702
H23   -1.370  -0.295  -3.866

# CO[SiH2]B(O)O

Bonds of each atom but hydrogen, with their lengths:
C1: O2 1.419, H7 1.090, H8 1.092, H9 1.086
O2: C1 1.419, Si3 1.650
Si3: O2 1.650, B4 2.025, H10 1.483, H11 1.485
B4: Si3 2.025, O5 1.358, O6 1.360
O5: B4 1.358, H12 0.961
O6: B4 1.360, H13 0.956

atom  x (Å)   y (Å)   z (Å)
C1    -0.402  2.038   -1.047
O2    0.141   0.778   -0.684
Si3   -0.511  -0.133  0.528
B4    0.738   -1.727  0.547
O5    1.755   -1.717  -0.353
O6    0.677   -2.816  1.360
H7    -0.325  2.745   -0.221
H8    -1.451  1.941   -1.335
H9    0.161   2.420   -1.894
H10   -1.925  -0.458  0.219
H11   -0.542  0.645   1.792
H12   1.736   -0.922  -0.892
H13   -0.050  -2.795  1.981